Calculated proton affinities (gas phase, 298.15 K, from a machine-learned potential, ±2 kJ/mol)

CC(=O)C=C(O)CCN:

| ion formed | atom | proton affinity (kJ/mol) |
| --- | --- | --- |
| CC(=O)C=C(O)CC[NH3+] | N | 944 |

CC(=O)C=C(O)CS(C)=O:

| ion formed | atom | proton affinity (kJ/mol) |
| --- | --- | --- |
| CC(=[OH+])C=C(O)CS(C)=O | O | 904 |
| CC(=O)C=C(O)CS(C)=[OH+] | O | 902 |

CC(=O)C=C(O)Cc1ccccc1:

| ion formed | atom | proton affinity (kJ/mol) |
| --- | --- | --- |
| CC(=[OH+])C=C(O)Cc1ccccc1 | O | 891 |